Proton affinities, computed (isolated molecules, 298.15 K, machine-learned potential, ±2 kJ/mol)

**O=C1OCCC1CF**

| ion formed | atom | proton affinity (kJ/mol) |
| --- | --- | --- |
| [OH+]=C1OCCC1CF | O | 834 |
| O=C1[OH+]CCC1CF | O | 756 |

**O=C1OCCC1CO**

| ion formed | atom | proton affinity (kJ/mol) |
| --- | --- | --- |
| OCC1CCOC1=[OH+] | O | 865 |
| O=C1[OH+]CCC1CO | O | 774 |

**O=C1OCCC1O**

| ion formed | atom | proton affinity (kJ/mol) |
| --- | --- | --- |
| OC1CCOC1=[OH+] | O | 825 |
| O=C1OCCC1[OH2+] | O | 756 |
| O=C1[OH+]CCC1O | O | 745 |

**O=C1OCCC1OC(F)(F)F**

| ion formed | atom | proton affinity (kJ/mol) |
| --- | --- | --- |
| [OH+]=C1OCCC1OC(F)(F)F | O | 809 |
| O=C1[OH+]CCC1OC(F)(F)F | O | 726 |

**O=C1OCCC1c1ccc(C(F)(F)F)cc1**

| ion formed | atom | proton affinity (kJ/mol) |
| --- | --- | --- |
| [OH+]=C1OCCC1c1ccc(C(F)(F)F)cc1 | O | 836 |

**O=C1OCCC1c1ccc(Cl)cc1**

| ion formed | atom | proton affinity (kJ/mol) |
| --- | --- | --- |
| [OH+]=C1OCCC1c1ccc(Cl)cc1 | O | 847 |